A relaxed molecule: calculated positions (Å); atoms in the order of the SMILES, hydrogens last

# C/N=N/Cc1ccc([N+](=O)[O-])cc1

{"atoms": ["C", "N", "N", "C", "C", "C", "C", "C", "N", "O", "O", "C", "C", "H", "H", "H", "H", "H", "H", "H", "H", "H"],
 "positions": [[-1.538, -1.981, -3.198], [-1.171, -0.649, -2.726], [-1.658, -0.388, -1.618], [-1.255, 0.949, -1.141], [-0.316, 0.779, 0.021], [1.039, 0.556, -0.218], [1.922, 0.354, 0.833], [1.421, 0.374, 2.125], [2.347, 0.155, 3.244], [1.878, 0.137, 4.373], [3.53, 0.003, 2.978], [0.08, 0.59, 2.4], [-0.786, 0.792, 1.333], [-0.618, -2.543, -3.351], [-2.19, -2.492, -2.492], [-2.022, -1.87, -4.166], [-2.163, 1.457, -0.823], [-0.781, 1.5, -1.953], [1.405, 0.54, -1.237], [2.974, 0.183, 0.669], [-0.262, 0.593, 3.422], [-1.837, 0.96, 1.523]]}